## Conformers, computed (gas phase, atoms numbered as in the SMILES, hydrogens last, machine-learned potential, ±0.1 kcal/mol)

### CSCC(=O)/C=C/CN(C)C

conformer: shape | ΔE (kcal/mol)
1: C1-S2-C3-C4 66°; S2-C3-C4-O5 -103°; C3-C4-C6-C7 179°; C6-C7-C8-N9 -12°; C7-C8-N9-C10 -76° | 0.00
2: C1-S2-C3-C4 65°; S2-C3-C4-O5 -105°; C3-C4-C6-C7 175°; C6-C7-C8-N9 128°; C7-C8-N9-C10 171° | 0.30
3: C1-S2-C3-C4 -66°; S2-C3-C4-O5 95°; C3-C4-C6-C7 -1°; C6-C7-C8-N9 129°; C7-C8-N9-C10 -69° | 0.41
4: C1-S2-C3-C4 -65°; S2-C3-C4-O5 103°; C3-C4-C6-C7 180°; C6-C7-C8-N9 -15°; C7-C8-N9-C10 -75° | 0.44
5: C1-S2-C3-C4 65°; S2-C3-C4-O5 -97°; C3-C4-C6-C7 -3°; C6-C7-C8-N9 12°; C7-C8-N9-C10 -161° | 0.93

### CSCC(=O)/C=C\CN(C)C

1: C1-S2-C3-C4 -64°; S2-C3-C4-O5 103°; C3-C4-C6-C7 -168°; C6-C7-C8-N9 163°; C7-C8-N9-C10 168° | 0.00
2: C1-S2-C3-C4 -66°; S2-C3-C4-O5 102°; C3-C4-C6-C7 -164°; C6-C7-C8-N9 157°; C7-C8-N9-C10 -70° | 0.01
3: C1-S2-C3-C4 63°; S2-C3-C4-O5 -109°; C3-C4-C6-C7 -164°; C6-C7-C8-N9 154°; C7-C8-N9-C10 168° | 0.16
4: C1-S2-C3-C4 58°; S2-C3-C4-O5 -113°; C3-C4-C6-C7 -159°; C6-C7-C8-N9 147°; C7-C8-N9-C10 169° | 0.22

### C#C[C@H]1C[C@H](C(=O)S(N)(=O)=O)[C@H](N(C)C)N1

1: C4-C5-C6-O7 133°; C5-C6-S8-N9 -125°; C6-S8-N9-H22 -64°; C5-C12-N13-C14 75°; hydrogen bond N16-H···O10 2.03 Å | 0.00
2: C4-C5-C6-O7 -9°; C5-C6-S8-N9 130°; C6-S8-N9-H22 66°; C5-C12-N13-C14 -77° | 0.11
3: C4-C5-C6-O7 -54°; C5-C6-S8-N9 175°; C6-S8-N9-H22 60°; C5-C12-N13-C14 67° | 1.66

### CC(=O)[C@H](COC(=O)c1nc(C(F)(F)F)nc(Cl)c1F)NC#N

1: C1-C2-C4-C5 -46°; C2-C4-C5-O6 -47°; C4-C5-O6-C7 -176°; C5-O6-C7-O8 5°; O6-C7-C9-N10 41° | 0.00
2: C1-C2-C4-C5 -81°; C2-C4-C5-O6 177°; C4-C5-O6-C7 107°; C5-O6-C7-O8 6°; O6-C7-C9-N10 -30° | 0.34
3: C1-C2-C4-C5 -51°; C2-C4-C5-O6 76°; C4-C5-O6-C7 -171°; C5-O6-C7-O8 -2°; O6-C7-C9-N10 -31° | 0.43
4: C1-C2-C4-C5 -84°; C2-C4-C5-O6 -171°; C4-C5-O6-C7 -73°; C5-O6-C7-O8 -6°; O6-C7-C9-N10 174° | 0.60
5: C1-C2-C4-C5 -69°; C2-C4-C5-O6 64°; C4-C5-O6-C7 81°; C5-O6-C7-O8 3°; O6-C7-C9-N10 38° | 0.70

### CC#CNC(=O)NC(F)F

1: C3-N4-C5-O6 -179°; N4-C5-N7-C8 180°; C5-N7-C8-F9 -122° | 0.00
2: C3-N4-C5-O6 -1°; N4-C5-N7-C8 173°; C5-N7-C8-F9 137° | 4.53
3: C3-N4-C5-O6 1°; N4-C5-N7-C8 -172°; C5-N7-C8-F9 -144° | 4.53
4: C3-N4-C5-O6 179°; N4-C5-N7-C8 178°; C5-N7-C8-F9 60° | 4.89
5: C3-N4-C5-O6 -1°; N4-C5-N7-C8 -27°; C5-N7-C8-F9 -52° | 5.45

### FC(F)(F)O[C@H]1CCCCOC1

1: F1-C2-O5-C6 -179°; C2-O5-C6-C7 106° | 0.00
2: F1-C2-O5-C6 -59°; C2-O5-C6-C7 114° | 0.54
3: F1-C2-O5-C6 162°; C2-O5-C6-C7 69° | 1.02
4: F1-C2-O5-C6 58°; C2-O5-C6-C7 125° | 1.32
5: F1-C2-O5-C6 174°; C2-O5-C6-C7 148° | 2.76